Geometry and vibrations (computed, gas phase, Å, at the energy minimum)

C=Cc1cc2ccc(C)cc2o1, C11H10O

Harmonic vibrations (cm^-1): 34, 81, 123, 149, 211, 275, 290, 346, 384, 435, 456, 518, 573, 602, 608, 684, 733, 762, 772, 804, 833, 849, 876, 930, 944, 963, 976, 1007, 1022, 1043, 1062, 1144, 1153, 1164, 1234, 1298, 1313, 1316, 1352, 1374, 1417, 1438, 1462, 1497, 1502, 1530, 1589, 1634, 1671, 1689, 3039, 3105, 3129, 3165, 3176, 3186, 3198, 3199, 3258, 3262
Zero-point energy: 111.3 kcal/mol
Entropy at 298.15 K (vibrations below 60 cm^-1 counted as 60): 416.5 J/(mol K)
Rotational constants (GHz): 2.725, 0.559, 0.465

22
C11H10O
C 1.28 -0.08 4.11
C 2.00 -0.09 2.98
C 1.45 -0.06 1.65
C 2.05 -0.07 0.43
C 1.00 -0.02 -0.54
C 0.92 -0.00 -1.94
C -0.34 0.05 -2.52
C -1.52 0.07 -1.76
C -2.86 0.09 -2.45
C -1.45 0.06 -0.37
C -0.19 0.01 0.20
O 0.08 -0.01 1.53
H 0.20 -0.04 4.07
H 1.76 -0.10 5.07
H 3.08 -0.12 3.03
H 3.11 -0.10 0.26
H 1.81 -0.02 -2.55
H -0.42 0.07 -3.60
H -3.20 -0.92 -2.66
H -3.61 0.57 -1.82
H -2.81 0.63 -3.39
H -2.34 0.09 0.25

C=Cc1cc2ccc(C3CC3)cc2o1, C13H12O

Harmonic vibrations (cm^-1): 52, 76, 112, 117, 189, 190, 256, 308, 314, 404, 426, 450, 455, 533, 572, 591, 650, 682, 732, 742, 761, 797, 807, 828, 836, 850, 875, 909, 925, 930, 950, 962, 978, 1007, 1041, 1051, 1069, 1074, 1133, 1146, 1149, 1172, 1207, 1221, 1241, 1269, 1314, 1317, 1347, 1375, 1423, 1439, 1467, 1476, 1516, 1531, 1588, 1631, 1672, 1689, 3143, 3147, 3164, 3172, 3178, 3185, 3195, 3199, 3230, 3243, 3256, 3260
Zero-point energy: 133.2 kcal/mol
Entropy at 298.15 K (vibrations below 60 cm^-1 counted as 60): 444.1 J/(mol K)
Rotational constants (GHz): 1.674, 0.383, 0.319

26
C13H12O
C -4.27 -1.17 1.82
C -3.23 -0.82 2.58
C -1.93 -0.46 2.08
C -0.79 -0.09 2.72
C 0.20 0.15 1.70
C 1.54 0.54 1.67
C 2.16 0.66 0.44
C 1.48 0.40 -0.77
C 2.22 0.55 -2.05
C 1.52 1.05 -3.29
C 1.95 -0.38 -3.21
C 0.15 0.00 -0.75
C -0.45 -0.11 0.49
O -1.75 -0.48 0.71
H -5.22 -1.43 2.27
H -4.18 -1.20 0.74
H -3.32 -0.79 3.66
H -0.68 0.00 3.79
H 2.08 0.76 2.58
H 3.19 0.97 0.39
H 3.25 0.87 -1.93
H 0.46 1.27 -3.19
H 2.06 1.72 -3.94
H 1.19 -1.13 -3.06
H 2.79 -0.69 -3.81
H -0.41 -0.21 -1.65